Bond lengths and angles (calculated, isolated molecules, atoms numbered as in the SMILES, hydrogens last)

**C=C(C)c1cccc(/C=C/[S@](C)=O)c1**

bond	length (Å)
C1=C2	1.339
C2-C3	1.503
C2-C4	1.482
C4:C5	1.396
C5:C6	1.393
C6:C7	1.384
C7:C8	1.400
C8-C9	1.466
C9=C10	1.335
C10-S11	1.773
S11-C12	1.800
S11=O13	1.480
C8:C14	1.393
C14:C4	1.399

angle	value (degrees)
C1-C2-C3	120.8
C1-C2-C4	121.6
C3-C2-C4	117.6
C2-C4-C5	121.0
C2-C4-C14	121.1
C5-C4-C14	118.0
C4-C5-C6	120.7
C5-C6-C7	120.6
C6-C7-C8	120.0
C7-C8-C9	122.8
C7-C8-C14	118.8
C9-C8-C14	118.3
C8-C9-C10	126.5
C9-C10-S11	118.9

**C=C(C)c1cccc(/C=C\[S@](C)=O)c1**

bond	length (Å)
C1=C2	1.340
C2-C3	1.503
C2-C4	1.481
C4:C5	1.397
C5:C6	1.393
C6:C7	1.385
C7:C8	1.400
C8-C9	1.468
C9=C10	1.340
C10-S11	1.781
S11-C12	1.794
S11=O13	1.488
C8:C14	1.393
C14:C4	1.400

angle	value (degrees)
C1-C2-C3	120.6
C1-C2-C4	121.8
C3-C2-C4	117.6
C2-C4-C5	121.2
C2-C4-C14	120.8
C5-C4-C14	118.0
C4-C5-C6	121.0
C5-C6-C7	120.4
C6-C7-C8	119.7
C7-C8-C9	119.5
C7-C8-C14	119.4
C9-C8-C14	121.1
C8-C9-C10	126.6
C9-C10-S11	122.4

**CN(CC(=O)O)[C@H](Oc1nnno1)c1ccc(S)cc1NN**

bond	length (Å)
C1-N2	1.463
N2-C3	1.458
C3-C4	1.515
C4=O5	1.203
C4-O6	1.340
N2-C7	1.450
C7-O8	1.463
O8-C9	1.305
C9:N10	1.305
N10:N11	1.371
N11:N12	1.247
N12:O13	1.441
C7-C14	1.495
C14:C15	1.392
C15:C16	1.384
C16:C17	1.396
C17-S18	1.762
C17:C19	1.390
C19:C20	1.397
C20-N21	1.385
N21-N22	1.415
O13:C9	1.317
C20:C14	1.411

angle	value (degrees)
C1-N2-C3	110.5
C1-N2-C7	110.8
C3-N2-C7	110.0
N2-C3-C4	113.3
C3-C4-O5	125.1
C3-C4-O6	111.3
O5-C4-O6	123.5
N2-C7-O8	103.8
N2-C7-C14	114.2
O8-C7-C14	110.7
C7-O8-C9	115.0
O8-C9-N10	129.1
O8-C9-O13	116.6
N10-C9-O13	114.3

**O=C(O)[C@H](Cl)CCCO**

bond	length (Å)
O1=C2	1.208
C2-O3	1.335
C2-C4	1.511
C4-Cl5	1.782
C4-C6	1.531
C6-C7	1.528
C7-C8	1.521
C8-O9	1.417

angle	value (degrees)
O1-C2-O3	122.9
O1-C2-C4	122.6
O3-C2-C4	114.3
C2-C4-Cl5	111.6
C2-C4-C6	110.5
Cl5-C4-C6	109.7
C4-C6-C7	114.7
C6-C7-C8	115.3
C7-C8-O9	114.1

**CCCC(=O)N(C)Cc1ccco1**

bond	length (Å)
C1-C2	1.522
C2-C3	1.522
C3-C4	1.519
C4=O5	1.222
C4-N6	1.367
N6-C7	1.450
N6-C8	1.457
C8-C9	1.487
C9:C10	1.356
C10:C11	1.432
C11:C12	1.354
C12:O13	1.361
O13:C9	1.367

angle	value (degrees)
C1-C2-C3	112.5
C2-C3-C4	112.4
C3-C4-O5	121.8
C3-C4-N6	116.9
O5-C4-N6	121.3
C4-N6-C7	123.5
C4-N6-C8	117.0
C7-N6-C8	117.1
N6-C8-C9	113.0
C8-C9-C10	133.0
C8-C9-O13	116.8
C10-C9-O13	110.1
C9-C10-C11	106.4
C10-C11-C12	106.1

**ClC1COOC1**

bond	length (Å)
Cl1-C2	1.781
C2-C3	1.532
C3-O4	1.417
O4-O5	1.457
O5-C6	1.419
C6-C2	1.530

angle	value (degrees)
Cl1-C2-C3	111.4
Cl1-C2-C6	113.5
C3-C2-C6	101.1
C2-C3-O4	104.1
C3-O4-O5	101.2
O4-O5-C6	101.4
O5-C6-C2	104.9